**Geometry, calculated (isolated molecules, Å, at the energy minimum)**

CN(C)/C=C\[SiH3], C4H11NSi:

17
C4H11NSi
H 1.5454 -0.4992 2.2504
Si -0.3395 0.2699 -2.4869
N -0.1397 -0.0468 1.0439
H -0.0387 -0.8551 2.9603
H 0.6327 -1.6561 -0.0945
H 0.5073 0.8183 2.8240
H -1.0533 -1.2059 -0.4300
H 0.2007 2.3579 -1.2639
H -1.7362 -0.2211 -2.5320
H 0.3449 1.9317 0.9661
C 0.5088 -0.1525 2.3346
C -0.3030 -1.3032 0.3514
C 0.0975 1.0947 0.3216
C 0.0266 1.3173 -1.0112
H 0.5322 -0.9168 -2.6152
H -0.1292 1.1179 -3.6774
H -0.6565 -2.0509 1.0587

Rotational constants (GHz): 6.293, 1.526, 1.276

CN(C)/C=C/c1ccc(N)cc1, C10H14N2:

26
C10H14N2
N -2.3982 -4.1270 1.3642
H -2.5234 0.3890 0.7145
H -2.0237 -4.9458 0.9135
C -2.5433 -1.7246 1.0164
H -0.8100 1.6062 -0.5036
H 1.5363 4.1262 -1.6116
H 0.4867 3.6800 -0.2494
C -0.5668 -2.8978 0.3415
C -1.9655 -0.5322 0.6040
C -0.1043 0.8028 -0.3355
H 3.6054 3.2456 -0.9595
N 1.8135 2.1836 -0.9525
C -1.8481 -2.9270 0.8945
C 1.2150 1.0285 -0.4785
C 0.0003 -1.7024 -0.0738
H 2.9647 2.9391 0.6668
H -3.5385 -1.7230 1.4427
C 0.9510 3.3188 -1.1772
H 0.1606 3.0484 -1.8747
H 1.9260 0.2460 -0.2396
H -0.0163 -3.8229 0.2238
C -0.6775 -0.4853 0.0615
C 3.0836 2.5187 -0.3397
H -3.4045 -4.1441 1.3519
H 3.6971 1.6231 -0.2671
H 0.9798 -1.7240 -0.5324

Rotational constants (GHz): 3.207, 0.360, 0.332

CN(C)/C=C/c1ccc([N+](=O)[O-])cc1, C10H12N2O2:

26
C10H12N2O2
N -2.7854 0.9305 0.5141
C -2.6646 2.1792 1.2284
H -2.2124 2.0468 2.2191
C -3.9233 0.1111 0.8794
C 0.7615 -1.0199 -1.0979
H -0.1931 1.6668 0.8304
C 0.8115 0.0355 -0.1725
O 4.2404 -2.8459 -2.2469
C 2.0710 0.4305 0.3028
H -3.9686 -0.7558 0.2239
H -0.1848 -1.3249 -1.5210
H 4.2022 0.1012 0.2583
H -1.8099 -0.6910 -0.2896
C -0.3718 0.7369 0.3078
C -1.6339 0.2777 0.1628
C 1.9118 -1.6702 -1.5089
C 3.2333 -0.2024 -0.1053
H -3.6537 2.6132 1.3501
O 5.4216 -1.5272 -0.9994
H -2.0490 2.8720 0.6575
N 4.3553 -1.9245 -1.4495
C 3.1365 -1.2524 -1.0055
H 1.8787 -2.4798 -2.2207
H 2.1326 1.2471 1.0097
H -4.8396 0.6851 0.7571
H -3.8660 -0.2397 1.9158

Rotational constants (GHz): 2.566, 0.244, 0.226

CN(C)/C=C/c1cccs1, C8H11NS:

21
C8H11NS
H 1.9445 -2.9089 0.0833
H 1.3233 -3.6735 -1.3927
N 0.2627 -1.9756 -0.8195
C -0.4671 0.1430 0.1433
S 0.8934 2.5008 -0.5101
H 2.2223 -2.1568 -1.4976
C -1.0897 2.3979 1.0916
C 0.3799 3.9645 0.2268
H 1.2748 -0.1834 -0.9974
H -1.7616 -2.1983 -0.3923
C -0.6863 3.7606 1.0513
C -0.3236 1.5781 0.3004
H 0.8874 4.8872 0.0041
H -0.6902 -2.6967 0.9310
H -1.3317 -0.2906 0.6272
C 0.3915 -0.6286 -0.5521
H -0.8433 -3.7007 -0.5268
H -1.1665 4.5505 1.6076
C 1.5046 -2.7186 -0.9033
H -1.9120 2.0263 1.6851
C -0.8124 -2.6773 -0.1600

Rotational constants (GHz): 3.255, 0.536, 0.468